Enthalpies of isomers (computed, gas phase, 298.15 K)

C7H14FNO (±0.02 eV)

isomer	enthalpy above the lowest of these (eV)
OCC[C@H]1NCCC[C@@H]1F	0.000
CCO[C@H]1C[C@H](F)CCN1	0.147
FCCO[C@H]1CCCCN1	0.393
CN(C)[C@H]1C[C@@H](O)C[C@@H]1F	0.403

C10H10N2O2 (±0.03 eV)

isomer	enthalpy above the lowest of these (eV)
COC(=O)c1c[nH]c2cc(N)ccc12	0.000
COc1cccc2cc(C(N)=O)[nH]c12	0.096
COc1nc2ccc(C(C)=O)cc2[nH]1	0.290

C14H17NO (±0.011 eV)

isomer	enthalpy above the lowest of these (eV)
O=C(N[C@H]1CC[C@@H]2CC[C@@H]21)c1ccccc1	0.000
O=C(N[C@H]1CC[C@H]2CC[C@H]21)c1ccccc1	0.006
O=C(N[C@H]1CC[C@H]2CC[C@@H]21)c1ccccc1	0.896

C7H7NO3 (±0.02 eV)

isomer	enthalpy above the lowest of these (eV)
N#CC[C@H](C=O)/C=C\C(=O)O	0.000
CC(=O)COC(=O)/C=C/C#N	0.210
O=[N+]([O-])/C=C/Cc1ccco1	3.362
C#CC/C=C/[C@H](C=O)[N+](=O)[O-]	4.924

C13H25N3O2S2 (±0.013 eV)

isomer	enthalpy above the lowest of these (eV)
C=CCC(=O)[C@H]1SN[C@H](N(C)C)[C@]1(C)O[C@@H](CN)SC	0.000
C=CCC(=O)[C@H]1SN[C@H](N(C)C)[C@]1(C)O[C@H](CN)SC	0.093
C=CCC(=O)[C@H]1SN[C@H](N(C)C)[C@@]1(C)O[C@@H](CN)SC	0.129
C=CCC(=O)[C@H]1SN[C@H](N(C)C)[C@@]1(C)O[C@H](CN)SC	0.152

C13H16FP (±0.011 eV)

isomer	enthalpy above the lowest of these (eV)
CP(C)/C=C/[C@H]1C[C@@H]1c1ccc(F)cc1	0.000
CP(C)/C=C\[C@H]1C[C@@H]1c1ccc(F)cc1	0.008
CP(C)/C=C/[C@H]1C[C@H]1c1ccc(F)cc1	0.010
CP(C)/C=C\[C@H]1C[C@H]1c1ccc(F)cc1	0.045

C9H11NO2 (±0.01 eV)

isomer	enthalpy above the lowest of these (eV)
CC(=O)C/C=C\[C@H](C=O)CC#N	0.000
CC(=O)C/C=C/[C@H](C=O)CC#N	0.017

C14H23N3O2S2 (±0.04 eV)

isomer	enthalpy above the lowest of these (eV)
CC(=O)[C@H]1[C@H]2SCC[C@@H]2CCN1C(=O)N[C@@H]1NCCCS1	0.000
CNc1ccc([C@H](C)[C@@]2(N)CSC[C@@H](S(N)(=O)=O)C2)cc1	0.349
C[C@H]1NCS[C@@]2(C(=O)N[C@H]3CC[C@@H]4C[C@@H]43)SCC[C@]12NO	2.511